Bond strengths (calculated, isolated molecules, 298.15 K, machine-learned potential, ±0.5 kcal/mol)

C=CCC(C)(O)C#N:

bond  radicals formed                           bond dissociation enthalpy (kcal/mol)
C-C   vinyl radical ([CH]=C) + [CH2]C(C)(O)C#N  103.8
C-C   allyl radical ([CH2]C=C) + C[C](O)C#N     64.3
C-C   C=CC[C](O)C#N + methyl radical ([CH3])    80.5
C-O   C=CC[C](C)C#N + hydroxyl radical ([OH])   87.1
C-C   C=CC[C](C)O + [C]#N                       113.3
C-H   [CH]=CCC(C)(O)C#N + hydrogen atom ([H])   111.4
C-H   C=[C]CC(C)(O)C#N + hydrogen atom ([H])    109.1
C-H   C=C[CH]C(C)(O)C#N + hydrogen atom ([H])   90.2
C-H   [CH2]C(O)(C#N)CC=C + hydrogen atom ([H])  104.3
O-H   C=CCC(C)([O])C#N + hydrogen atom ([H])    109.2

C=CCC(O)(C#N)COC:

bond  radicals formed                              bond dissociation enthalpy (kcal/mol)
C-C   vinyl radical ([CH]=C) + [CH2]C(O)(C#N)COC   103.1
C-C   allyl radical ([CH2]C=C) + COC[C](O)C#N      64.7
C-O   C=CC[C](C#N)COC + hydroxyl radical ([OH])    87.7
C-C   C=CC[C](O)COC + [C]#N                        113.0
C-C   C=CC[C](O)C#N + [CH2]OC                      76.4
C-O   [CH2]C(O)(C#N)CC=C + methoxy radical (C[O])  87.7
C-O   C=CCC(O)(C#N)C[O] + methyl radical ([CH3])   85.0
C-H   [CH]=CCC(O)(C#N)COC + hydrogen atom ([H])    111.6
C-H   C=[C]CC(O)(C#N)COC + hydrogen atom ([H])     108.8
C-H   C=C[CH]C(O)(C#N)COC + hydrogen atom ([H])    90.9
O-H   C=CCC([O])(C#N)COC + hydrogen atom ([H])     110.2
C-H   C=CCC(O)(C#N)[CH]OC + hydrogen atom ([H])    96.9
C-H   [CH2]OCC(O)(C#N)CC=C + hydrogen atom ([H])   97.4

CC#CC(O)(C#N)CS:

bond  radicals formed                               bond dissociation enthalpy (kcal/mol)
C-C   methyl radical ([CH3]) + [C]#CC(O)(C#N)CS     128.1
C-C   [C]#CC + N#C[C](O)CS                          107.7
C-O   CC#C[C](C#N)CS + hydroxyl radical ([OH])      75.8
C-C   CC#C[C](O)CS + [C]#N                          99.2
C-C   CC#C[C](O)C#N + [CH2]S                        64.0
C-S   [CH2]C(O)(C#N)C#CC + sulfanyl radical ([SH])  78.7
C-H   [CH2]C#CC(O)(C#N)CS + hydrogen atom ([H])     92.1
O-H   CC#CC([O])(C#N)CS + hydrogen atom ([H])       111.1
C-H   CC#CC(O)(C#N)[CH]S + hydrogen atom ([H])      97.0
S-H   CC#CC(O)(C#N)C[S] + hydrogen atom ([H])       88.4